**Bonds broken and formed (calculated, gas phase, 298.15 K, bond dissociation enthalpies in kJ/mol, from a machine-learned potential, ±3 kJ/mol)**

C=CC(NC=CP(C)C)c1ccc(N)cc1 + ClCl -> Cl + C=CC(Cl)(NC=CP(C)C)c1ccc(N)cc1; broken H-C in C=CC(NC=CP(C)C)c1ccc(N)cc1 316.6, Cl-Cl in ClCl 242.0; formed H-Cl in Cl 431.1, C-Cl in C=CC(Cl)(NC=CP(C)C)c1ccc(N)cc1 257.0; ΔH 558.6 - 688.1 = -129.5 kJ/mol

C=CC(NC=CS(C)(=O)=O)B(O)O + ClCl -> C=CC(Cl)(NC=CS(C)(=O)=O)B(O)O + Cl; broken C-H in C=CC(NC=CS(C)(=O)=O)B(O)O 316.1, Cl-Cl in ClCl 242.0; formed C-Cl in C=CC(Cl)(NC=CS(C)(=O)=O)B(O)O 255.2, H-Cl in Cl 431.1; ΔH 558.1 - 686.3 = -128.2 kJ/mol